## Bond dissociation enthalpies, calculated (isolated molecules, 298.15 K, from a machine-learned potential, ±2 kJ/mol)

### Cc1ccc(CN(C=O)CC(N)=O)cc1

| bond | radicals formed | bond dissociation enthalpy (kJ/mol) |
| --- | --- | --- |
| C-C | [CH2]N(C=O)Cc1ccc(C)cc1 + N[C]=O | 346 |
| C-N | [CH2]c1ccc(C)cc1 + NC(=O)C[N]C=O | 350 |
| C-H | Cc1ccc([CH]N(C=O)CC(N)=O)cc1 + [H] (hydrogen atom) | 363 |
| C-H | [CH2]c1ccc(CN(C=O)CC(N)=O)cc1 + [H] (hydrogen atom) | 375 |
| C-N | Cc1ccc(C[N]C=O)cc1 + [CH2]C(N)=O | 389 |
| C-H | Cc1ccc(CN([CH]C(N)=O)C=O)cc1 + [H] (hydrogen atom) | 391 |
| C-N | Cc1ccc(C[N]CC(N)=O)cc1 + [CH]=O (formyl radical) | 396 |
| C-H | Cc1ccc(CN([C]=O)CC(N)=O)cc1 + [H] (hydrogen atom) | 401 |
| C-C | Cc1cc[c]cc1 + [CH2]N(C=O)CC(N)=O | 409 |
| C-N | Cc1ccc(CN(C=O)C[C]=O)cc1 + [NH2] (amino radical) | 424 |
| C-C | [CH3] (methyl radical) + NC(=O)CN(C=O)Cc1cc[c]cc1 | 434 |
| C-H | Cc1[c]cc(CN(C=O)CC(N)=O)cc1 + [H] (hydrogen atom) | 471 |
| C-H | Cc1c[c]c(CN(C=O)CC(N)=O)cc1 + [H] (hydrogen atom) | 472 |
| N-H | Cc1ccc(CN(C=O)CC([NH])=O)cc1 + [H] (hydrogen atom) | 475 |

### Cc1ccc(CN(C=O)CP(C)C)cc1

| bond | radicals formed | bond dissociation enthalpy (kJ/mol) |
| --- | --- | --- |
| C-P | [CH2]N(C=O)Cc1ccc(C)cc1 + C[P]C | 278 |
| C-P | C[P]CN(C=O)Cc1ccc(C)cc1 + [CH3] (methyl radical) | 313 |
| C-N | [CH2]c1ccc(C)cc1 + CP(C)C[N]C=O | 322 |
| C-H | Cc1ccc([CH]N(C=O)CP(C)C)cc1 + [H] (hydrogen atom) | 361 |
| C-N | Cc1ccc(C[N]C=O)cc1 + [CH2]P(C)C | 373 |
| C-H | [CH2]c1ccc(CN(C=O)CP(C)C)cc1 + [H] (hydrogen atom) | 376 |
| C-H | Cc1ccc(CN([CH]P(C)C)C=O)cc1 + [H] (hydrogen atom) | 381 |
| C-H | Cc1ccc(CN([C]=O)CP(C)C)cc1 + [H] (hydrogen atom) | 395 |
| C-N | Cc1ccc(C[N]CP(C)C)cc1 + [CH]=O (formyl radical) | 395 |
| C-C | Cc1cc[c]cc1 + [CH2]N(C=O)CP(C)C | 406 |
| C-H | [CH2]P(C)CN(C=O)Cc1ccc(C)cc1 + [H] (hydrogen atom) | 411 |
| C-C | [CH3] (methyl radical) + CP(C)CN(C=O)Cc1cc[c]cc1 | 434 |
| C-H | Cc1[c]cc(CN(C=O)CP(C)C)cc1 + [H] (hydrogen atom) | 472 |
| C-H | Cc1c[c]c(CN(C=O)CP(C)C)cc1 + [H] (hydrogen atom) | 472 |

### Cc1ccc(CN(C=O)CS)cc1

| bond | radicals formed | bond dissociation enthalpy (kJ/mol) |
| --- | --- | --- |
| C-S | [CH2]N(C=O)Cc1ccc(C)cc1 + [SH] (sulfanyl radical) | 290 |
| C-N | [CH2]c1ccc(C)cc1 + O=C[N]CS | 343 |
| C-H | Cc1ccc([CH]N(C=O)CS)cc1 + [H] (hydrogen atom) | 362 |
| S-H | Cc1ccc(CN(C=O)C[S])cc1 + [H] (hydrogen atom) | 369 |
| C-N | Cc1ccc(C[N]C=O)cc1 + [CH2]S | 374 |
| C-H | [CH2]c1ccc(CN(C=O)CS)cc1 + [H] (hydrogen atom) | 375 |
| C-H | Cc1ccc(CN([CH]S)C=O)cc1 + [H] (hydrogen atom) | 391 |
| C-H | Cc1ccc(CN([C]=O)CS)cc1 + [H] (hydrogen atom) | 396 |
| C-N | Cc1ccc(C[N]CS)cc1 + [CH]=O (formyl radical) | 401 |
| C-C | Cc1cc[c]cc1 + [CH2]N(C=O)CS | 410 |
| C-C | [CH3] (methyl radical) + O=CN(CS)Cc1cc[c]cc1 | 434 |
| C-H | Cc1[c]cc(CN(C=O)CS)cc1 + [H] (hydrogen atom) | 471 |
| C-H | Cc1c[c]c(CN(C=O)CS)cc1 + [H] (hydrogen atom) | 473 |

### N#Cc1ccc(CN(C=O)CB(O)O)cc1

| bond | radicals formed | bond dissociation enthalpy (kJ/mol) |
| --- | --- | --- |
| C-N | [CH2]c1ccc(C#N)cc1 + O=C[N]CB(O)O | 325 |
| C-H | N#Cc1ccc([CH]N(C=O)CB(O)O)cc1 + [H] (hydrogen atom) | 356 |
| C-H | N#Cc1ccc(CN([CH]B(O)O)C=O)cc1 + [H] (hydrogen atom) | 368 |
| C-N | N#Cc1ccc(C[N]C=O)cc1 + [CH2]B(O)O | 386 |
| C-N | N#Cc1ccc(C[N]CB(O)O)cc1 + [CH]=O (formyl radical) | 399 |
| C-H | N#Cc1ccc(CN([C]=O)CB(O)O)cc1 + [H] (hydrogen atom) | 402 |
| C-C | N#Cc1cc[c]cc1 + [CH2]N(C=O)CB(O)O | 404 |
| C-B | [CH2]N(C=O)Cc1ccc(C#N)cc1 + O[B]O | 415 |
| C-H | N#Cc1c[c]c(CN(C=O)CB(O)O)cc1 + [H] (hydrogen atom) | 475 |
| C-H | N#Cc1[c]cc(CN(C=O)CB(O)O)cc1 + [H] (hydrogen atom) | 480 |
| O-H | N#Cc1ccc(CN(C=O)CB([O])O)cc1 + [H] (hydrogen atom) | 481 |
| C-C | [C]#N + O=CN(CB(O)O)Cc1cc[c]cc1 | 558 |
| B-O | N#Cc1ccc(CN(C=O)C[B]O)cc1 + [OH] (hydroxyl radical) | 630 |

### N#Cc1ccc(CN(C=O)CBr)cc1

| bond | radicals formed | bond dissociation enthalpy (kJ/mol) |
| --- | --- | --- |
| C-Br | [CH2]N(C=O)Cc1ccc(C#N)cc1 + [Br] (bromine atom) | 272 |
| C-N | [CH2]c1ccc(C#N)cc1 + O=C[N]CBr | 357 |
| C-H | N#Cc1ccc([CH]N(C=O)CBr)cc1 + [H] (hydrogen atom) | 365 |
| C-H | N#Cc1ccc(CN([C]=O)CBr)cc1 + [H] (hydrogen atom) | 398 |
| C-N | N#Cc1ccc(C[N]C=O)cc1 + [CH2]Br | 398 |
| C-N | N#Cc1ccc(C[N]CBr)cc1 + [CH]=O (formyl radical) | 398 |
| C-H | N#Cc1ccc(CN([CH]Br)C=O)cc1 + [H] (hydrogen atom) | 403 |
| C-C | N#Cc1cc[c]cc1 + [CH2]N(C=O)CBr | 412 |
| C-H | N#Cc1c[c]c(CN(C=O)CBr)cc1 + [H] (hydrogen atom) | 476 |
| C-H | N#Cc1[c]cc(CN(C=O)CBr)cc1 + [H] (hydrogen atom) | 480 |
| C-C | [C]#N + O=CN(CBr)Cc1cc[c]cc1 | 558 |

### N#Cc1ccc(CN(C=O)CC(F)(F)F)cc1

| bond | radicals formed | bond dissociation enthalpy (kJ/mol) |
| --- | --- | --- |
| C-N | [CH2]c1ccc(C#N)cc1 + O=C[N]CC(F)(F)F | 340 |
| C-H | N#Cc1ccc([CH]N(C=O)CC(F)(F)F)cc1 + [H] (hydrogen atom) | 358 |
| C-C | [CH2]N(C=O)Cc1ccc(C#N)cc1 + F[C](F)F | 383 |
| C-N | N#Cc1ccc(C[N]CC(F)(F)F)cc1 + [CH]=O (formyl radical) | 392 |
| C-N | N#Cc1ccc(C[N]C=O)cc1 + [CH2]C(F)(F)F | 395 |
| C-H | N#Cc1ccc(CN([C]=O)CC(F)(F)F)cc1 + [H] (hydrogen atom) | 397 |
| C-H | N#Cc1ccc(CN([CH]C(F)(F)F)C=O)cc1 + [H] (hydrogen atom) | 404 |
| C-C | N#Cc1cc[c]cc1 + [CH2]N(C=O)CC(F)(F)F | 407 |
| C-H | N#Cc1c[c]c(CN(C=O)CC(F)(F)F)cc1 + [H] (hydrogen atom) | 474 |
| C-H | N#Cc1[c]cc(CN(C=O)CC(F)(F)F)cc1 + [H] (hydrogen atom) | 480 |
| C-F | N#Cc1ccc(CN(C=O)C[C](F)F)cc1 + [F] (fluorine atom) | 532 |
| C-C | [C]#N + O=CN(Cc1cc[c]cc1)CC(F)(F)F | 558 |

### NCN(C=O)CC(N)=O

| bond | radicals formed | bond dissociation enthalpy (kJ/mol) |
| --- | --- | --- |
| C-C | [CH2]N(C=O)CN + N[C]=O | 348 |
| C-N | [NH2] (amino radical) + [CH2]N(C=O)CC(N)=O | 353 |
| C-H | NCN([CH]C(N)=O)C=O + [H] (hydrogen atom) | 376 |
| C-H | N[CH]N(C=O)CC(N)=O + [H] (hydrogen atom) | 386 |
| C-N | [CH2]N + NC(=O)C[N]C=O | 388 |
| C-N | NC[N]C=O + [CH2]C(N)=O | 390 |
| C-N | NC[N]CC(N)=O + [CH]=O (formyl radical) | 396 |
| C-H | NCN([C]=O)CC(N)=O + [H] (hydrogen atom) | 401 |
| C-N | NCN(C=O)C[C]=O + [NH2] (amino radical) | 431 |
| N-H | [NH]CN(C=O)CC(N)=O + [H] (hydrogen atom) | 433 |
| N-H | [NH]C(=O)CN(C=O)CN + [H] (hydrogen atom) | 487 |

### NCN(C=O)Cc1ccc(F)cc1

| bond | radicals formed | bond dissociation enthalpy (kJ/mol) |
| --- | --- | --- |
| C-N | NC[N]C=O + [CH2]c1ccc(F)cc1 | 341 |
| C-N | [NH2] (amino radical) + [CH2]N(C=O)Cc1ccc(F)cc1 | 344 |
| C-H | NCN([CH]c1ccc(F)cc1)C=O + [H] (hydrogen atom) | 359 |
| C-N | [CH2]N + O=C[N]Cc1ccc(F)cc1 | 377 |
| C-H | N[CH]N(C=O)Cc1ccc(F)cc1 + [H] (hydrogen atom) | 388 |
| C-H | NCN([C]=O)Cc1ccc(F)cc1 + [H] (hydrogen atom) | 393 |
| C-N | NC[N]Cc1ccc(F)cc1 + [CH]=O (formyl radical) | 395 |
| C-C | [CH2]N(C=O)CN + Fc1cc[c]cc1 | 404 |
| N-H | [NH]CN(C=O)Cc1ccc(F)cc1 + [H] (hydrogen atom) | 425 |
| C-H | NCN(C=O)Cc1[c]cc(F)cc1 + [H] (hydrogen atom) | 471 |
| C-H | NCN(C=O)Cc1c[c]c(F)cc1 + [H] (hydrogen atom) | 482 |
| C-F | NCN(C=O)Cc1cc[c]cc1 + [F] (fluorine atom) | 529 |